Reaction thermochemistry (calculated, isolated molecules, 298.15 K, ±3 kJ/mol)

| reaction | type | heat of reaction (kJ/mol) | Gibbs energy of reaction (kJ/mol) |
| --- | --- | --- | --- |
| NN1CCN(CO)CC1 + ClCl = NN1CCN(CO)C(Cl)C1 + Cl | chlorination of a saturated carbon | -137 | -135 |
| NN1CCN(CO)CC1 = NN1CCN(C=O)CC1 + [H][H] | loss of hydrogen from the alcohol | 7 | -30 |
| NN1CCN(CO)CC1 + ClCl = NN1CCN(CO)CC1Cl + Cl | chlorination of a saturated carbon | -146 | -144 |
| NN1CCN(F)CC1 + ClCl = NN1CCN(F)C(Cl)C1 + Cl | chlorination of a saturated carbon | -121 | -119 |
| NN1CCN(F)CC1 + ClCl = NN1CCN(F)CC1Cl + Cl | chlorination of a saturated carbon | -141 | -138 |